**Conformers (computed, isolated molecules, atoms numbered as in the SMILES, hydrogens last, machine-learned potential, ±0.4 kJ/mol)**

COC(=O)[C@H]1CCC[C@H](OC)C1:

conformer	shape	energy above the lowest (kJ/mol)
1	C1-O2-C3-O4 1°; O2-C3-C5-C6 73°; C8-C9-O10-C11 73°; C3 on C5 equatorial; O10 on C9 axial	0.00
2	C1-O2-C3-O4 -1°; O2-C3-C5-C6 161°; C8-C9-O10-C11 172°; C3 on C5 equatorial; O10 on C9 axial	0.00
3	C1-O2-C3-O4 1°; O2-C3-C5-C6 72°; C8-C9-O10-C11 163°; C3 on C5 equatorial; O10 on C9 axial	0.22
4	C1-O2-C3-O4 -1°; O2-C3-C5-C6 159°; C8-C9-O10-C11 70°; C3 on C5 equatorial; O10 on C9 axial	0.79
5	C1-O2-C3-O4 0°; O2-C3-C5-C6 51°; C8-C9-O10-C11 163°; C3 on C5 axial; O10 on C9 equatorial	2.52

COC(=O)[C@H]1CCC[C@@H](ON=O)C1:

conformer	shape	energy above the lowest (kJ/mol)
1	C1-O2-C3-O4 -1°; O2-C3-C5-C6 162°; C8-C9-O10-N11 -151°; C9-O10-N11-O12 -178°; C3 on C5 equatorial; O10 on C9 equatorial	0.00
2	C1-O2-C3-O4 1°; O2-C3-C5-C6 78°; C8-C9-O10-N11 -149°; C9-O10-N11-O12 -178°; C3 on C5 equatorial; O10 on C9 equatorial	0.01
3	C1-O2-C3-O4 1°; O2-C3-C5-C6 70°; C8-C9-O10-N11 -88°; C9-O10-N11-O12 177°; C3 on C5 equatorial; O10 on C9 equatorial	0.19
4	C1-O2-C3-O4 -1°; O2-C3-C5-C6 164°; C8-C9-O10-N11 -89°; C9-O10-N11-O12 178°; C3 on C5 equatorial; O10 on C9 equatorial	0.24
5	C1-O2-C3-O4 0°; O2-C3-C5-C6 -53°; C8-C9-O10-N11 -92°; C9-O10-N11-O12 178°; C3 on C5 equatorial; O10 on C9 equatorial	3.05

COC(=O)[C@H]1CCC[C@H](OS(C)(=O)=O)C1:

conformer	shape	energy above the lowest (kJ/mol)
1	C1-O2-C3-O4 -1°; O2-C3-C5-C6 50°; C8-C9-O10-S11 103°; C9-O10-S11-C12 75°; C3 on C5 axial; O10 on C9 equatorial	0.00
2	C1-O2-C3-O4 1°; O2-C3-C5-C6 75°; C8-C9-O10-S11 66°; C9-O10-S11-C12 152°; C3 on C5 equatorial; O10 on C9 axial	1.93
3	C1-O2-C3-O4 1°; O2-C3-C5-C6 79°; C8-C9-O10-S11 104°; C9-O10-S11-C12 -178°; C3 on C5 equatorial; O10 on C9 axial	4.11
4	C1-O2-C3-O4 -1°; O2-C3-C5-C6 153°; C8-C9-O10-S11 131°; C9-O10-S11-C12 175°; C3 on C5 equatorial; O10 on C9 axial	5.07
5	C1-O2-C3-O4 -1°; O2-C3-C5-C6 159°; C8-C9-O10-S11 103°; C9-O10-S11-C12 180°; C3 on C5 equatorial; O10 on C9 axial	5.10

COC(=O)[C@H]1CCC[C@@H](S)C1:

conformer	shape	energy above the lowest (kJ/mol)
1	C1-O2-C3-O4 -1°; O2-C3-C5-C6 159°; C8-C9-S10-H23 62°; C3 on C5 equatorial; S10 on C9 equatorial	0.00
2	C1-O2-C3-O4 1°; O2-C3-C5-C6 79°; C8-C9-S10-H23 65°; C3 on C5 equatorial; S10 on C9 equatorial	0.23
3	C1-O2-C3-O4 1°; O2-C3-C5-C6 76°; C8-C9-S10-H23 -59°; C3 on C5 equatorial; S10 on C9 equatorial	1.72
4	C1-O2-C3-O4 0°; O2-C3-C5-C6 -64°; C8-C9-S10-H23 63°; C3 on C5 equatorial; S10 on C9 equatorial	2.84
5	C1-O2-C3-O4 0°; O2-C3-C5-C6 -62°; C8-C9-S10-H23 -59°; C3 on C5 equatorial; S10 on C9 equatorial	4.25

COC(=O)[C@H]1CCC[C@H]([N+](=O)[O-])C1:

conformer	shape	energy above the lowest (kJ/mol)
1	C1-O2-C3-O4 0°; O2-C3-C5-C6 59°; C8-C9-N10-O11 -76°; C3 on C5 axial; N10 on C9 equatorial	0.00
2	C1-O2-C3-O4 1°; O2-C3-C5-C6 77°; C8-C9-N10-O11 55°; C3 on C5 equatorial; N10 on C9 axial	0.73
3	C1-O2-C3-O4 1°; O2-C3-C5-C6 -168°; C8-C9-N10-O11 -67°; C3 on C5 axial; N10 on C9 equatorial	1.50
4	C1-O2-C3-O4 -1°; O2-C3-C5-C6 167°; C8-C9-N10-O11 -129°; C3 on C5 equatorial; N10 on C9 axial	3.33
5	C1-O2-C3-O4 -1°; O2-C3-C5-C6 146°; C8-C9-N10-O11 -63°; C3 on C5 axial; N10 on C9 equatorial	4.17

COC(=O)[C@H]1CCC[C@H](c2ccccc2)C1:

conformer	shape	energy above the lowest (kJ/mol)
1	C1-O2-C3-O4 0°; O2-C3-C5-C6 49°; C8-C9-C10-C11 -60°; C3 on C5 axial; C10 on C9 equatorial	0.00
2	C1-O2-C3-O4 0°; O2-C3-C5-C6 -171°; C8-C9-C10-C11 -59°; C3 on C5 axial; C10 on C9 equatorial	0.28